## Electron affinities of radicals (computed, isolated molecules, 298.15 K, from a machine-learned potential, ±1.9 kJ/mol)

| radical | anion | electron affinity (kJ/mol) |
| --- | --- | --- |
| CP(C)C1=N[N]C=N1 | CP(C)c1nc[n-]n1 | 313.1 |